Reaction energies, computed (gas phase, 298.15 K, machine-learned potential, ±2 kJ/mol):

reaction,ΔH (kJ/mol),ΔG (kJ/mol),log10 K
C=COCC=CS(C)=O + Br ⇌ CS(=O)C=CCOCCBr,-52,-6,1.0
C=COCC=C[N+](=O)[O-] + [H][H] ⇌ CCOCC=C[N+](=O)[O-],-116,-82,14.4